## Reaction enthalpies from bond strengths (computed, gas phase, 298.15 K, bond dissociation enthalpies in kJ/mol, from a machine-learned potential, ±2 kJ/mol)

[N-]=[N+]=NCC(=O)OCF + chloromethane (CCl) → methane (C) + [N-]=[N+]=NC(Cl)C(=O)OCF; broken H-C in [N-]=[N+]=NCC(=O)OCF 346, C-Cl in chloromethane (CCl) 350; formed H-C in methane (C) 438, C-Cl in [N-]=[N+]=NC(Cl)C(=O)OCF 268; ΔH 696 - 706 = -10 kJ/mol